# Computed proton affinities of CC(=O)NCC(=O)c1cccc(C#N)c1 (isolated molecules, 298.15 K, ±3 kJ/mol)

{"ion_formed": "CC(=[OH+])NCC(=O)c1cccc(C#N)c1", "atom": "O", "proton_affinity_kj_per_mol": 889}
{"ion_formed": "CC(=O)NCC(=O)c1cccc(C#[NH+])c1", "atom": "N", "proton_affinity_kj_per_mol": 817}